## Bond lengths and angles, calculated (isolated molecules, atoms numbered as in the SMILES, hydrogens last)

### F[C@@H](c1ccccc1)c1ccc(Cl)cc1

bond: length (Å)
F1-C2: 1.391
C2-C3: 1.509
C3:C4: 1.395
C4:C5: 1.388
C5:C6: 1.392
C6:C7: 1.389
C7:C8: 1.393
C2-C9: 1.505
C9:C10: 1.389
C10:C11: 1.392
C11:C12: 1.386
C12-Cl13: 1.731
C12:C14: 1.391
C14:C15: 1.386
C8:C3: 1.390
C15:C9: 1.395
C2-H16: 1.092
C4-H17: 1.083
C5-H18: 1.081
C6-H19: 1.081
C7-H20: 1.081
C8-H21: 1.080
C10-H22: 1.082
C11-H23: 1.080
C14-H24: 1.080
C15-H25: 1.081

angle: value (degrees)
F1-C2-C3: 109.4
F1-C2-C9: 108.9
C3-C2-C9: 112.3
C2-C3-C4: 118.9
C2-C3-C8: 121.4
C4-C3-C8: 119.6
C3-C4-C5: 120.3
C4-C5-C6: 120.0
C5-C6-C7: 119.7
C6-C7-C8: 120.4
C7-C8-C3: 120.0
C2-C9-C10: 120.7
C2-C9-C15: 119.9
C10-C9-C15: 119.4

### FC[C@@H](Cl)c1ccccc1

bond: length (Å)
F1-C2: 1.382
C2-C3: 1.517
C3-Cl4: 1.797
C3-C5: 1.500
C5:C6: 1.395
C6:C7: 1.387
C7:C8: 1.392
C8:C9: 1.388
C9:C10: 1.391
C10:C5: 1.391
C2-H11: 1.088
C2-H12: 1.089
C3-H13: 1.087
C6-H14: 1.082
C7-H15: 1.081
C8-H16: 1.081
C9-H17: 1.081
C10-H18: 1.082

angle: value (degrees)
F1-C2-C3: 108.6
C2-C3-Cl4: 105.9
C2-C3-C5: 113.5
Cl4-C3-C5: 111.6
C3-C5-C6: 121.1
C3-C5-C10: 119.5
C6-C5-C10: 119.4
C5-C6-C7: 120.2
C6-C7-C8: 120.1
C7-C8-C9: 119.8
C8-C9-C10: 120.0
C9-C10-C5: 120.4

### FC[C@@H](Oc1ccccc1)c1ccccc1

bond: length (Å)
F1-C2: 1.381
C2-C3: 1.512
C3-O4: 1.415
O4-C5: 1.366
C5:C6: 1.392
C6:C7: 1.395
C7:C8: 1.386
C8:C9: 1.394
C9:C10: 1.385
C3-C11: 1.511
C11:C12: 1.392
C12:C13: 1.391
C13:C14: 1.390
C14:C15: 1.391
C15:C16: 1.390
C10:C5: 1.395
C16:C11: 1.393
C2-H17: 1.089
C2-H18: 1.090
C3-H19: 1.095
C6-H20: 1.079
C7-H21: 1.081
C8-H22: 1.080
C9-H23: 1.081
C10-H24: 1.080
C12-H25: 1.081
C13-H26: 1.081
C14-H27: 1.081
C15-H28: 1.081
C16-H29: 1.084

angle: value (degrees)
F1-C2-C3: 110.4
C2-C3-O4: 105.9
C2-C3-C11: 109.5
O4-C3-C11: 113.1
C3-O4-C5: 118.0
O4-C5-C6: 124.5
O4-C5-C10: 115.3
C6-C5-C10: 120.2
C5-C6-C7: 119.2
C6-C7-C8: 121.0
C7-C8-C9: 119.2
C8-C9-C10: 120.5
C9-C10-C5: 119.9
C3-C11-C12: 120.7

### FC[C@@H]([SiH3])c1ccccc1

bond: length (Å)
F1-C2: 1.397
C2-C3: 1.517
C3-Si4: 1.893
C3-C5: 1.508
C5:C6: 1.398
C6:C7: 1.390
C7:C8: 1.391
C8:C9: 1.390
C9:C10: 1.390
C10:C5: 1.396
C2-H11: 1.090
C2-H12: 1.089
C3-H13: 1.095
Si4-H14: 1.478
Si4-H15: 1.476
Si4-H16: 1.472
C6-H17: 1.081
C7-H18: 1.081
C8-H19: 1.080
C9-H20: 1.081
C10-H21: 1.083

angle: value (degrees)
F1-C2-C3: 110.8
C2-C3-Si4: 111.7
C2-C3-C5: 114.3
Si4-C3-C5: 110.0
C3-C5-C6: 121.2
C3-C5-C10: 120.2
C6-C5-C10: 118.5
C5-C6-C7: 120.5
C6-C7-C8: 120.4
C7-C8-C9: 119.5
C8-C9-C10: 120.1
C9-C10-C5: 121.0

### FCC(c1ccccc1)c1ccccc1

bond: length (Å)
F1-C2: 1.388
C2-C3: 1.518
C3-C4: 1.515
C4:C5: 1.392
C5:C6: 1.394
C6:C7: 1.388
C7:C8: 1.393
C8:C9: 1.387
C3-C10: 1.516
C10:C11: 1.394
C11:C12: 1.391
C12:C13: 1.390
C13:C14: 1.391
C14:C15: 1.390
C9:C4: 1.398
C15:C10: 1.395
C2-H16: 1.091
C2-H17: 1.089
C3-H18: 1.093
C5-H19: 1.080
C6-H20: 1.081
C7-H21: 1.081
C8-H22: 1.081
C9-H23: 1.083
C11-H24: 1.083
C12-H25: 1.081
C13-H26: 1.081
C14-H27: 1.081
C15-H28: 1.082

angle: value (degrees)
F1-C2-C3: 110.8
C2-C3-C4: 114.4
C2-C3-C10: 107.4
C4-C3-C10: 112.1
C3-C4-C5: 123.3
C3-C4-C9: 118.1
C5-C4-C9: 118.5
C4-C5-C6: 120.5
C5-C6-C7: 120.4
C6-C7-C8: 119.5
C7-C8-C9: 120.0
C8-C9-C4: 121.0
C3-C10-C11: 120.2
C3-C10-C15: 120.9

### FC[C@@H](c1ccccc1)c1cccs1

bond: length (Å)
F1-C2: 1.384
C2-C3: 1.522
C3-C4: 1.511
C4:C5: 1.395
C5:C6: 1.389
C6:C7: 1.392
C7:C8: 1.389
C8:C9: 1.392
C3-C10: 1.509
C10:C11: 1.368
C11:C12: 1.423
C12:C13: 1.363
C13:S14: 1.712
C9:C4: 1.391
S14:C10: 1.727
C2-H15: 1.090
C2-H16: 1.090
C3-H17: 1.094
C5-H18: 1.082
C6-H19: 1.081
C7-H20: 1.081
C8-H21: 1.081
C9-H22: 1.082
C11-H23: 1.079
C12-H24: 1.079
C13-H25: 1.077

angle: value (degrees)
F1-C2-C3: 109.5
C2-C3-C4: 111.9
C2-C3-C10: 110.3
C4-C3-C10: 111.7
C3-C4-C5: 121.1
C3-C4-C9: 120.1
C5-C4-C9: 118.8
C4-C5-C6: 120.6
C5-C6-C7: 120.2
C6-C7-C8: 119.6
C7-C8-C9: 120.0
C8-C9-C4: 120.8
C3-C10-C11: 128.7
C3-C10-S14: 120.9